Geometry (computed, isolated molecules, Å, at the energy minimum):

36
C11H14N4O5S2
S -1.75 1.15 1.54
C 1.02 -0.51 3.11
O 0.76 1.66 -2.19
C 2.55 0.83 4.08
C 0.23 0.58 -0.31
S 1.16 -2.00 -1.18
H -2.55 1.20 -0.75
H 3.27 0.98 4.87
C 0.85 -0.27 -1.28
H -1.15 -1.17 -3.01
H -2.84 -0.38 0.03
C -0.37 -2.76 -1.79
C -2.84 0.70 0.17
H 0.01 -2.23 -3.83
O 1.23 -2.32 0.22
H -0.77 2.97 0.24
C -0.25 0.23 1.06
N 2.42 1.82 3.20
O 2.21 -2.35 -2.08
C -0.81 -2.20 -3.12
H 0.49 -1.46 3.09
N 1.16 0.35 -2.39
N -0.15 3.04 -0.57
N 1.90 -0.34 4.09
H -0.52 -0.83 1.06
H -1.63 -2.80 -3.49
H -1.11 -3.00 -0.02
C 0.22 1.77 -0.97
O -1.39 -2.57 -0.84
H 1.42 2.42 1.51
C 1.52 1.62 2.23
C 0.78 0.45 2.14
H -0.08 -3.81 -1.87
H -0.28 4.45 -1.82
O -0.86 3.72 -1.59
H -3.84 1.03 0.45
SMILES: CS[C@H](c1cncnc1)c1c(S(=O)(=O)[C@H](C)O)noc1NO